Proton affinities of CC(C)(C)C1CCCS1 (computed, gas phase, 298.15 K, ±2 kJ/mol)

ion formed	atom	proton affinity (kJ/mol)
CC(C)(C)C1CCC[SH+]1	S	872